Calculated isomers (isolated molecules, 298.15 K)

C15H24F3NO2S (±1.3 kJ/mol)

isomer,enthalpy above the lowest of these (kJ/mol)
OC[C@@]1(C(F)(F)F)C[C@@H](N[C@H](O)[C@@H]2CCSC2)[C@@H]2CCC[C@@H]21,0
OC[C@@]1(C(F)(F)F)C[C@@H](N[C@H](O)[C@H]2CCSC2)[C@@H]2CCC[C@H]21,20
OC[C@@]1(C(F)(F)F)C[C@@H](N[C@@H](O)[C@@H]2CCSC2)[C@@H]2CCC[C@H]21,20
OC[C@@]1(C(F)(F)F)C[C@@H](N[C@@H](O)[C@H]2CCSC2)[C@@H]2CCC[C@H]21,21

C14H19F3N2O2S (±1.3 kJ/mol)

isomer,enthalpy above the lowest of these (kJ/mol)
FC(F)(F)O[C@@H]1CCC[C@@H]2CCCC[C@H]2[C@@H]1Oc1cnns1,0
FC(F)(F)O[C@@H]1CCC[C@@H]2CCCC[C@H]2[C@H]1Oc1cnns1,4
FC(F)(F)O[C@@H]1CCC[C@H]2CCCC[C@@H]2[C@@H]1Oc1cnns1,4
FC(F)(F)O[C@@H]1CCC[C@@H]2CCCC[C@@H]2[C@@H]1Oc1cnns1,15

C14H17Cl2O4P (±1.3 kJ/mol)

isomer,enthalpy above the lowest of these (kJ/mol)
CC[C@@H]1c2c(oc(P(C)C)c2Cl)[C@H](C(=O)Cl)[C@H]1C(=O)OC,0
CC[C@@H]1c2c(oc(P(C)C)c2Cl)[C@@H](C(=O)Cl)[C@@H]1C(=O)OC,2
CC[C@@H]1c2c(oc(P(C)C)c2Cl)[C@@H](C(=O)Cl)[C@H]1C(=O)OC,2
CC[C@@H]1c2c(oc(P(C)C)c2Cl)[C@H](C(=O)Cl)[C@@H]1C(=O)OC,12

C7H6O3S (±2 kJ/mol)

isomer,enthalpy above the lowest of these (kJ/mol)
O=Cc1ccc(CC(=O)O)s1,0
CC(=O)Oc1cscc1C=O,44
CC(=O)Oc1ccc(C=O)s1,51
O=C(O)c1ccc([C@@H]2CO2)s1,98
C#Cc1cocc1S(C)(=O)=O,296

C15H14O2S (±3 kJ/mol)

isomer,enthalpy above the lowest of these (kJ/mol)
COC(=O)c1c(SC)cccc1-c1ccccc1,0
O=C(/C=C(\O)c1cccs1)CCc1ccccc1,20
O=C(/C=C(\O)Cc1ccccc1)Cc1cccs1,29
Cc1ccc(C(=O)/C=C/[C@@H](O)c2cccs2)cc1,91

C15H27FN2O (±1.2 kJ/mol)

isomer,enthalpy above the lowest of these (kJ/mol)
C=C[C@@]1([C@@H](C)[C@H]2NCC[C@@H](F)[C@@H]2N(C)C)CCCO1,0
C=C[C@@]1([C@H](C)[C@@H]2NCC[C@@H](F)[C@H]2N(C)C)CCCO1,5
C=C[C@@]1([C@@H](C)[C@@H]2NCC[C@H](F)[C@@H]2N(C)C)CCCO1,17
C=C[C@@]1([C@@H](C)[C@H]2NCC[C@@H](F)[C@H]2N(C)C)CCCO1,22